**Computed tautomers (isolated molecules, 298.15 K, ±1.6 kJ/mol)**

tautomer A	tautomer B	ΔH (A to B) (kJ/mol)	ΔG (A to B) (kJ/mol)	B at equilibrium (%)
CC(=O)CC(F)C1CC1	CC(O)=CC(F)C1CC1	37	42	<1
CC(=O)CC(F)C1CC1	C=C(O)CC(F)C1CC1	46	50	<1
CC(=O)CC(F)CCl	C=C(O)CC(F)CCl	50	54	<1
CC(=O)CC(F)CCl	CC(O)=CC(F)CCl	43	45	<1
CC(=O)NC(F)CCO	CC(O)=NC(F)CCO	55	55	<1
CC(=O)NC(F)CCO	C=C(O)NC(F)CCO	105	106	<1
CC(=O)NCC(C)F	CC(O)=NCC(C)F	56	59	<1
CC(=O)NCC(C)F	C=C(O)NCC(C)F	105	109	<1